## Enthalpies of homolysis of CS(=O)(=O)CNS(=O)(=O)CS(C)(=O)=O, calculated (gas phase, 298.15 K, machine-learned potential, ±0.6 kcal/mol)

| bond | radicals formed | enthalpy of homolysis (kcal/mol) |
| --- | --- | --- |
| N-H | CS(=O)(=O)C[N]S(=O)(=O)CS(C)(=O)=O + [H] (hydrogen atom) | 106.3 |
| C-H | [CH2]S(=O)(=O)CS(=O)(=O)NCS(C)(=O)=O + [H] (hydrogen atom) | 105.0 |
| C-H | [CH2]S(=O)(=O)CNS(=O)(=O)CS(C)(=O)=O + [H] (hydrogen atom) | 104.7 |
| C-H | CS(=O)(=O)[CH]S(=O)(=O)NCS(C)(=O)=O + [H] (hydrogen atom) | 103.0 |
| C-H | CS(=O)(=O)[CH]NS(=O)(=O)CS(C)(=O)=O + [H] (hydrogen atom) | 99.6 |
| C-N | [CH2]S(C)(=O)=O + CS(=O)(=O)CS([NH])(=O)=O | 93.3 |
| N-S | CS(=O)(=O)C[NH] + CS(=O)(=O)C[S](=O)=O | 78.0 |
| C-S | CS(=O)(=O)CNS(=O)(=O)C[S](=O)=O + [CH3] (methyl radical) | 75.5 |
| C-S | CS(=O)(=O)CN[S](=O)=O + [CH2]S(C)(=O)=O | 75.4 |
| C-S | [CH3] (methyl radical) + CS(=O)(=O)CS(=O)(=O)NC[S](=O)=O | 71.9 |
| C-S | [CH2]S(=O)(=O)NCS(C)(=O)=O + C[S](=O)=O | 70.4 |
| C-S | C[S](=O)=O + [CH2]NS(=O)(=O)CS(C)(=O)=O | 65.0 |